Computed vibrations (isolated molecules, harmonic)

CCCSC(=O)COc1ccccc1, C11H14O2S

Frequencies (harmonic, cm-1): 19, 32, 48, 69, 90, 116, 161, 209, 226, 258, 279, 327, 372, 416, 420, 489, 500, 517, 561, 607, 616, 648, 684, 703, 764, 792, 799, 834, 848, 902, 904, 979, 998, 1006, 1015, 1046, 1057, 1079, 1096, 1110, 1112, 1141, 1171, 1199, 1248, 1256, 1278, 1289, 1331, 1335, 1361, 1375, 1378, 1419, 1454, 1485, 1494, 1495, 1507, 1514, 1534, 1640, 1652, 1731, 3035, 3038, 3059, 3062, 3087, 3112, 3120, 3121, 3128, 3185, 3192, 3205, 3210, 3214
Zero-point energy: 603 kJ/mol
Entropy at 298.15 K (vibrations below 60 cm^-1 counted as 60): 498.7 J/(mol K)
Rotational constants (GHz): 0.876, 0.450, 0.365

CCCSC(=O)Cc1ccc(C#N)cc1, C12H13NOS

Frequencies (harmonic, cm-1): 18, 21, 40, 66, 73, 98, 131, 149, 221, 237, 245, 255, 301, 328, 401, 407, 418, 450, 510, 548, 555, 592, 655, 688, 715, 729, 754, 778, 834, 854, 855, 871, 918, 946, 975, 993, 1041, 1055, 1061, 1093, 1123, 1131, 1200, 1210, 1220, 1229, 1259, 1274, 1303, 1323, 1334, 1353, 1378, 1417, 1445, 1456, 1479, 1497, 1508, 1513, 1546, 1613, 1659, 1735, 2280, 3037, 3050, 3063, 3064, 3089, 3112, 3122, 3123, 3126, 3187, 3196, 3212, 3213
Zero-point energy: 586 kJ/mol
Entropy at 298.15 K (vibrations below 60 cm^-1 counted as 60): 524.7 J/(mol K)
Rotational constants (GHz): 0.924, 0.248, 0.225

CCCSC(=O)Cc1ccc(C(F)(F)F)cc1, C12H13F3OS

Frequencies (harmonic, cm-1): 9, 19, 21, 38, 60, 86, 113, 129, 165, 218, 224, 242, 290, 308, 322, 356, 401, 409, 416, 437, 493, 514, 565, 584, 602, 639, 645, 686, 703, 756, 781, 787, 834, 849, 854, 870, 902, 948, 976, 992, 1038, 1052, 1060, 1082, 1091, 1111, 1131, 1177, 1202, 1207, 1212, 1228, 1251, 1278, 1301, 1333, 1337, 1351, 1358, 1383, 1422, 1450, 1458, 1480, 1489, 1503, 1514, 1558, 1630, 1667, 1742, 3033, 3040, 3063, 3067, 3076, 3114, 3124, 3126, 3129, 3185, 3191, 3211, 3212
Zero-point energy: 604 kJ/mol
Entropy at 298.15 K (vibrations below 60 cm^-1 counted as 60): 554.3 J/(mol K)
Rotational constants (GHz): 0.789, 0.203, 0.188